Heats of reaction (calculated, isolated molecules, 298.15 K, ±0.9 kcal/mol)

reaction	reaction enthalpy (kcal/mol)
CC (ethane) + O=Cc1c(Cl)cccc1-c1ccccc1 = CC(=O)c1c(Cl)cccc1-c1ccccc1 + C (methane)	-10.6
CC(O)(O)c1c(Cl)cccc1-c1ccccc1 = CC(=O)c1c(Cl)cccc1-c1ccccc1 + O (water)	-3.0
CC(=O)c1c(Cl)ccc(Cl)c1-c1ccccc1 + Cl (hydrogen chloride) = CC(=O)c1c(Cl)cccc1-c1ccccc1 + ClCl (chlorine)	27.4
CC(=NO)c1c(Cl)cccc1-c1ccccc1 + O (water) = CC(=O)c1c(Cl)cccc1-c1ccccc1 + NO (hydroxylamine)	12.9
CC=O (acetaldehyde) + Cc1c(Cl)cccc1-c1ccccc1 = CC(=O)c1c(Cl)cccc1-c1ccccc1 + C (methane)	-6.2
CC(O)(C#N)c1c(Cl)cccc1-c1ccccc1 = CC(=O)c1c(Cl)cccc1-c1ccccc1 + C#N (hydrogen cyanide)	2.6
CC(=O)c1c(Cl)cccc1-c1ccc(Cl)cc1 + Cl (hydrogen chloride) = CC(=O)c1c(Cl)cccc1-c1ccccc1 + ClCl (chlorine)	29.2
CC(O)c1c(Cl)cccc1-c1ccccc1 = CC(=O)c1c(Cl)cccc1-c1ccccc1 + [H][H] (hydrogen)	13.2
CCC(C)C1CNC1=O = O=C1NCC1C1CCC1 + [H][H] (hydrogen)	35.0
O=C1NCC1C1CCC1Cl + Cl (hydrogen chloride) = O=C1NCC1C1CCC1 + ClCl (chlorine)	32.9
CCCCC1CNC1=O = O=C1NCC1C1CCC1 + [H][H] (hydrogen)	33.5
O=C1NC(Cl)C1C1CCC1 + Cl (hydrogen chloride) = O=C1NCC1C1CCC1 + ClCl (chlorine)	31.6